## Acidities, computed (gas phase, 298.15 K, from a machine-learned potential, ±0.02 eV)

### Nc1nnc(N)o1

ion formed: atom; deprotonation enthalpy (eV)
[NH-]c1nnc(N)o1: N; 15.331

### OC1CCCSCCC1

[O-]C1CCCSCCC1: O; 16.046

### CS(=O)(=O)C=C=Cc1ccc(Cl)cc1

[CH2-]S(=O)(=O)C=C=Cc1ccc(Cl)cc1: C; 15.452